**Computed bond strengths (isolated molecules, 298.15 K, some bonds left out, from a machine-learned potential, ±2 kJ/mol)**

CC(C)C1=CCCC1c1ccncc1:

| bond | radicals formed | bond dissociation enthalpy (kJ/mol) |
| --- | --- | --- |
| C-H | CC(C)C1=[C]CCC1c1ccncc1 + hydrogen atom ([H]) | 475 |
| C-H | CC(C)C1=CCCC1c1[c]cncc1 + hydrogen atom ([H]) | 473 |
| C-H | CC(C)C1=CCCC1c1c[c]ncc1 + hydrogen atom ([H]) | 448 |
| C-C | isopropyl radical (C[CH]C) + [C]1=CCCC1c1ccncc1 | 438 |
| C-H | [CH2]C(C)C1=CCCC1c1ccncc1 + hydrogen atom ([H]) | 427 |
| C-H | CC(C)C1=CC[CH]C1c1ccncc1 + hydrogen atom ([H]) | 407 |
| C-C | CC(C)C1=CCC[CH]1 + [c]1ccncc1 | 375 |
| C-H | CC(C)C1=C[CH]CC1c1ccncc1 + hydrogen atom ([H]) | 355 |
| C-H | C[C](C)C1=CCCC1c1ccncc1 + hydrogen atom ([H]) | 351 |
| C-H | CC(C)C1=CCC[C]1c1ccncc1 + hydrogen atom ([H]) | 337 |

CNc1cnsn1:

| bond | radicals formed | bond dissociation enthalpy (kJ/mol) |
| --- | --- | --- |
| C-H | CNc1[c]nsn1 + hydrogen atom ([H]) | 469 |
| C-N | C[NH] + [c]1cnsn1 | 439 |
| C-H | [CH2]Nc1cnsn1 + hydrogen atom ([H]) | 387 |
| N-H | C[N]c1cnsn1 + hydrogen atom ([H]) | 377 |
| C-N | methyl radical ([CH3]) + [NH]c1cnsn1 | 314 |

Cc1cccc(OCBr)c1:

| bond | radicals formed | bond dissociation enthalpy (kJ/mol) |
| --- | --- | --- |
| C-H | Cc1[c]ccc(OCBr)c1 + hydrogen atom ([H]) | 475 |
| C-H | Cc1cc[c]c(OCBr)c1 + hydrogen atom ([H]) | 473 |
| C-H | Cc1c[c]cc(OCBr)c1 + hydrogen atom ([H]) | 471 |
| C-H | Cc1[c]c(OCBr)ccc1 + hydrogen atom ([H]) | 471 |
| C-C | methyl radical ([CH3]) + BrCOc1c[c]ccc1 | 433 |
| C-O | Cc1c[c]ccc1 + [O]CBr | 419 |
| C-H | Cc1cccc(O[CH]Br)c1 + hydrogen atom ([H]) | 406 |
| C-H | [CH2]c1cccc(OCBr)c1 + hydrogen atom ([H]) | 375 |
| C-Br | [CH2]Oc1cccc(C)c1 + bromine atom ([Br]) | 286 |
| C-O | Cc1cccc([O])c1 + [CH2]Br | 275 |